Electron affinities of radicals (calculated, isolated molecules, 298.15 K, ±3 kJ/mol)

| radical | anion | electron affinity (kJ/mol) |
| --- | --- | --- |
| [NH]C(=O)c1cccc(S(=O)(=O)NC[N+](=O)[O-])c1 | [NH-]C(=O)c1cccc(S(=O)(=O)NC[N+](=O)[O-])c1 | 341 |
| NC(=O)c1cccc(S(=O)(=O)[N]C[N+](=O)[O-])c1 | NC(=O)c1cccc(S(=O)(=O)[N-]C[N+](=O)[O-])c1 | 423 |